# Bracelet cut from silver chloride, Ag16Cl16, calculated

Root-mean-square spreads of the atoms along three axes (Å): as cut 5.3 × 4.7 × 1.2, relaxed 3.3 × 2.1 × 1.8

Energy released: 19.8 eV, ±2%

As cut (Å):
Ag -8.10 -2.69 0.02
Ag -5.41 -5.42 0.02
Cl -5.36 -2.69 -0.00
Ag -5.41 -0.00 -0.00
Ag -5.39 5.40 -0.00
Ag -2.73 -8.10 0.00
Cl -2.70 -5.41 0.01
Cl -2.73 5.43 0.01
Cl -0.01 -8.09 -0.05
Ag -0.02 5.40 0.01
Cl 0.02 8.09 0.02
Ag 2.69 -8.09 -0.05
Cl 2.71 5.39 0.03
Ag 2.65 8.13 -0.05
Cl 5.36 -8.11 -0.00
Ag 5.42 -5.43 0.00
Cl 5.40 -2.71 0.02
Cl 5.42 -0.01 -2.72
Ag 5.38 -0.04 -0.01
Cl 5.39 -0.00 2.67
Cl 5.39 2.74 0.00
Ag 5.40 5.41 -0.01
Cl 8.07 -5.40 0.01
Cl 8.13 -2.72 -2.70
Ag 8.11 -2.72 0.01
Cl 8.09 -2.67 2.72
Ag 8.12 -0.03 -2.69
Cl 8.09 -0.01 0.02
Ag 8.11 -0.02 2.69
Ag 8.05 2.72 0.01
Cl 10.80 -2.68 -0.01
Ag 10.81 -0.04 -0.01

Relaxed (Å):
Ag 0.64 -2.68 -1.66
Ag -1.02 -2.08 1.05
Cl -1.70 -2.96 -1.08
Ag -0.93 -0.40 -1.65
Ag -0.62 2.30 -0.55
Ag 1.60 -0.11 -2.59
Cl 1.64 -0.03 0.30
Cl -2.10 0.68 0.41
Cl -0.35 -1.39 3.25
Ag -0.16 1.00 2.19
Cl 0.73 4.12 -1.17
Ag 1.72 -2.33 2.26
Cl 1.43 2.55 3.30
Ag 1.56 3.51 1.04
Cl 2.79 -4.29 1.21
Ag 4.67 -4.34 -0.29
Cl 2.96 -2.90 -2.23
Cl 3.92 0.63 -3.30
Ag 3.56 -1.64 0.03
Cl 3.94 -1.16 3.12
Cl 4.22 3.06 0.80
Ag 3.41 1.17 2.29
Cl 6.21 -4.19 -2.20
Cl 7.94 -1.39 -2.81
Ag 7.84 -2.95 -0.92
Cl 7.16 -4.14 1.12
Ag 5.32 -1.47 -2.45
Cl 5.82 -0.36 0.06
Ag 5.63 -2.43 1.93
Ag 4.06 1.71 -1.16
Cl 9.62 -1.87 0.28
Ag 8.27 0.02 -0.64

---

# Car cut from zinc sulfide, Zn15S15

Root-mean-square spreads of the atoms along three axes (Å): as cut 4.7 × 2.9 × 1.9, relaxed 3.4 × 2.2 × 1.9

Energy released: 27.4 eV, ±2%

---

# Chain link cut from germanium, Ge69H94, heated, 1.5 ps at each temperature

| temperature (K) | bonds left from before heating | pieces | outcome |
| --- | --- | --- | --- |
| 300 | 100% | 1 | holds its shape |
| 700 | 100% | 1 | holds its shape |
| 1100 | 100% | 1 | holds its shape |
| 1600 | 100% | 1 | holds its shape |
| 2200 | 96% | 1 | holds its shape |

---

# Dumbbell cut from silicon carbide, C17H44Si19, heated, 1.5 ps at each temperature

| temperature (K) | bonds left from before heating | pieces | outcome |
| --- | --- | --- | --- |
| 300 | 100% | 1 | holds its shape |
| 700 | 100% | 1 | holds its shape |
| 1100 | 100% | 1 | holds its shape |
| 1600 | 100% | 1 | holds its shape |
| 2200 | 100% | 1 | holds its shape |

---

# Fish cut from potassium bromide, K23Br23, heated, 1.5 ps at each temperature

temperature (K),bonds left from before heating,pieces,outcome
300,100%,1,bends but holds
700,99%,1,bends but holds
1100,94%,1,holds its shape
1600,76%,1,rearranges
2200,43%,2,loses its order and sheds a piece

Pieces at the end of 2200 K: K21Br21 and K2Br2

Relaxed (Å):
K (-12.46, -3.51, -1.37); K (-11.51, -3.16, 4.85); Br (-13.47, -3.05, 7.24); K (-12.26, -0.25, 1.43); Br (-12.74, -0.46, -1.67); Br (-11.72, 0.20, 4.56); K (-13.65, -0.13, 6.92); Br (-9.41, -3.56, -2.02); K (-8.94, -3.23, 1.18); Br (-12.10, -3.42, 1.72); K (-9.64, -0.35, -2.21); Br (-9.14, 0.04, 0.93); K (-8.56, 0.18, 4.05); K (-6.29, -3.29, -2.52); Br (-5.79, -3.14, 0.63); Br (-6.52, -0.12, -2.79); K (-6.00, 0.11, 0.39); Br (-8.36, -2.97, 4.34); Br (-3.15, -3.23, -3.10); K (-2.65, -2.92, 0.08); K (-3.39, -0.05, -3.29); Br (-2.89, 0.33, -0.15); K (-5.26, -2.74, 3.76); Br (-5.43, 0.45, 3.56); K (-0.03, -2.92, -3.60); Br (0.49, -2.76, -0.47); K (0.98, -2.44, 2.67); Br (-2.12, -2.69, 3.26); Br (-0.29, 0.23, -3.88); K (0.22, 0.52, -0.68); Br (0.86, 0.72, 2.48); K (-2.29, 0.48, 3.00); Br (3.15, -2.80, -4.13); K (3.60, -2.30, -1.00); Br (4.10, -2.46, 2.14); K (2.82, 0.41, -4.41); Br (3.29, 0.86, -1.26); K (4.04, 0.79, 1.90); K (6.33, 1.28, -1.85); K (6.23, -2.28, -4.36); Br (6.88, -1.98, -1.25); Br (5.93, 0.72, -4.90); K (8.99, -0.56, 0.98); Br (6.96, 1.76, 1.16); K (6.80, -3.87, 1.45); Br (9.57, -3.18, 2.34)

---

# Windmill cut from copper chloride, Cu10Cl10

Root-mean-square spreads of the atoms along three axes (Å): as cut 5.2 × 1.5 × 1.1, relaxed 2.5 × 1.6 × 1.5

Energy released: 13.1 eV, ±2%